Conformers of CS(=O)(=O)c1cc(-c2ccc([N+](=O)[O-])cc2)no1 (calculated, gas phase, atoms numbered as in the SMILES, hydrogens last, from a machine-learned potential, ±0.004 eV):

conformer,shape,ΔE (eV)
1,C1-S2-C5-C6 120°; C6-C7-C8-C9 -174°; C10-C11-N12-O13 180°,0.000
2,C1-S2-C5-C6 -121°; C6-C7-C8-C9 15°; C10-C11-N12-O13 -1°,0.001
3,C1-S2-C5-C6 -178°; C6-C7-C8-C9 179°; C10-C11-N12-O13 0°,0.084